# Geometry of CN(C)c1cnc(C(=O)O)cn1, C7H9N3O2, calculated (isolated molecules, Å, at the energy minimum)

Rotational constants (GHz): 2.769, 0.497, 0.424

21
C7H9N3O2
C 1.5388 -2.2760 0.7916
N 0.2251 -1.7227 0.5113
C -0.9278 -2.3620 1.1106
C 0.1287 -0.4418 0.0721
C -1.1221 0.2267 -0.0135
N -1.2111 1.4550 -0.4835
C -0.0790 2.0608 -0.8704
C -0.1934 3.4470 -1.4020
O 0.7490 4.0912 -1.7772
O -1.4466 3.9192 -1.4277
C 1.1448 1.4200 -0.7628
N 1.2594 0.1820 -0.2903
H 2.2251 -2.0151 -0.0059
H 1.4480 -3.3569 0.8537
H 1.9475 -1.8957 1.7312
H -1.2526 -1.8591 2.0262
H -1.7632 -2.3888 0.4125
H -0.6650 -3.3862 1.3557
H -2.0407 -0.2419 0.3056
H -2.0152 3.2146 -1.0766
H 2.0503 1.9298 -1.0605